# Conformers, computed (gas phase, atoms numbered as in the SMILES, hydrogens last, ±0.4 kJ/mol)

## NC(=O)c1cccc(C(F)F)c1/C=N/[C@@H]1CCS[C@@H]2OCCC[C@H]12

conformer  shape                                                                                                                                                                                                                                          energy above the lowest (kJ/mol)
1          H25-N1-C2-O3 -6°; N1-C2-C4-C5 39°; C7-C8-C9-F10 2°; C8-C12-C13-N14 35°; C13-N14-C15-C16 -121°; N14 on C15 equatorial; O20 on C19 equatorial; C23 on C24 axial; S18 on C19 axial; C15 on C24 equatorial                                         0.00
2          H25-N1-C2-O3 163°; N1-C2-C4-C5 -36°; C7-C8-C9-F10 115°; C8-C12-C13-N14 -42°; C13-N14-C15-C16 -129°; N14 on C15 equatorial; O20 on C19 equatorial; C23 on C24 axial; S18 on C19 axial; C15 on C24 equatorial                                    0.64
3          H25-N1-C2-O3 166°; N1-C2-C4-C5 -137°; C7-C8-C9-F10 128°; C8-C12-C13-N14 131°; C13-N14-C15-C16 -132°; N14 on C15 equatorial; O20 on C19 equatorial; C23 on C24 axial; S18 on C19 axial; C15 on C24 equatorial; hydrogen bond N1-H···N14 1.91 Å  4.49
4          H25-N1-C2-O3 8°; N1-C2-C4-C5 -138°; C7-C8-C9-F10 129°; C8-C12-C13-N14 135°; C13-N14-C15-C16 12°; N14 on C15 equatorial; O20 on C19 equatorial; C23 on C24 axial; S18 on C19 axial; C15 on C24 equatorial; hydrogen bond N1-H···N14 1.89 Å      8.90

## NC(=O)c1cccc(C(F)F)c1/C=N\[C@@H]1CCS[C@@H]2OCCC[C@H]12

conformer  shape                                                                                                                                                                                                        energy above the lowest (kJ/mol)
1          H25-N1-C2-O3 -168°; N1-C2-C4-C5 -159°; C7-C8-C9-F10 69°; C8-C12-C13-N14 73°; C13-N14-C15-C16 -138°; N14 on C15 equatorial; O20 on C19 equatorial; C23 on C24 axial; S18 on C19 axial; C15 on C24 equatorial  0.00
2          H25-N1-C2-O3 -5°; N1-C2-C4-C5 -171°; C7-C8-C9-F10 108°; C8-C12-C13-N14 87°; C13-N14-C15-C16 -138°; N14 on C15 equatorial; O20 on C19 equatorial; C23 on C24 axial; S18 on C19 axial; C15 on C24 equatorial   3.30

## C=CC1=NNCC1

conformer  shape              energy above the lowest (kJ/mol)
1          C1-C2-C3-N4 -177°  0.00
2          C1-C2-C3-N4 -1°    13.64

## N#C[C@@]1(F)CC[C@@H](/N=N/[C@H]2CC[C@H]3SCCCCC[C@H]23)OC1

conformer  shape                                                                                           energy above the lowest (kJ/mol)
1          C6-C7-N8-N9 -90°; N8-N9-C10-C11 136°; C2 on C3 axial; F4 on C3 equatorial; N8 on C7 equatorial  0.00
2          C6-C7-N8-N9 115°; N8-N9-C10-C11 127°; C2 on C3 axial; F4 on C3 equatorial; N8 on C7 equatorial  7.82
3          C6-C7-N8-N9 51°; N8-N9-C10-C11 135°; C2 on C3 axial; F4 on C3 equatorial; N8 on C7 equatorial   11.22
4          C6-C7-N8-N9 -120°; N8-N9-C10-C11 125°                                                           15.61
5          C6-C7-N8-N9 -103°; N8-N9-C10-C11 125°                                                           16.16

## O=C(/C=C\[C@@H](O)c1ccncc1)c1cccs1

conformer  shape                                                                                                                        energy above the lowest (kJ/mol)
1          O1-C2-C3-C4 -24°; C3-C4-C5-O6 75°; C4-C5-O6-H21 -70°; C4-C5-C7-C8 -122°; O1-C2-C13-C14 177°; hydrogen bond O6-H···O1 1.97 Å  0.00
2          O1-C2-C3-C4 14°; C3-C4-C5-O6 144°; C4-C5-O6-H21 180°; C4-C5-C7-C8 101°; O1-C2-C13-C14 -178°                                  5.73
3          O1-C2-C3-C4 -15°; C3-C4-C5-O6 -27°; C4-C5-O6-H21 49°; C4-C5-C7-C8 88°; O1-C2-C13-C14 177°; hydrogen bond O6-H···O1 1.75 Å    7.26
4          O1-C2-C3-C4 16°; C3-C4-C5-O6 143°; C4-C5-O6-H21 180°; C4-C5-C7-C8 99°; O1-C2-C13-C14 0°                                      8.13

## COc1nc(F)c[nH]1

conformer  shape             energy above the lowest (kJ/mol)
1          C1-O2-C3-N4 0°    0.00
2          C1-O2-C3-N4 180°  23.50